**Computed vibrations (isolated molecules, harmonic)**

Fc1cc(C(F)(F)F)cc(S)c1Cl, C7H3ClF4S:

Harmonic vibrations (cm^-1): 8, 74, 121, 141, 147, 221, 222, 255, 268, 280, 337, 382, 409, 490, 527, 549, 559, 592, 621, 673, 722, 729, 862, 884, 896, 932, 981, 1084, 1130, 1187, 1210, 1228, 1260, 1312, 1370, 1457, 1493, 1624, 1654, 2722, 3204, 3230
Zero-point energy: 54.4 kcal/mol
Entropy at 298.15 K (vibrations below 60 cm^-1 counted as 60): 454.9 J/(mol K)
Rotational constants (GHz): 0.991, 0.385, 0.291

Fc1cc(CC(F)(F)F)no1, C5H3F4NO:

Harmonic vibrations (cm^-1): 40, 67, 90, 212, 261, 320, 369, 395, 472, 531, 542, 636, 640, 679, 716, 784, 809, 860, 926, 952, 1005, 1043, 1121, 1178, 1197, 1290, 1309, 1350, 1394, 1471, 1495, 1550, 1683, 3085, 3148, 3304
Zero-point energy: 52.8 kcal/mol
Entropy at 298.15 K (vibrations below 60 cm^-1 counted as 60): 399.8 J/(mol K)
Rotational constants (GHz): 2.804, 0.583, 0.539

Fc1cc(CCCc2ccncc2)ncn1, C12H12FN3:

Harmonic vibrations (cm^-1): 20, 26, 47, 68, 100, 186, 208, 225, 290, 328, 361, 386, 409, 463, 477, 498, 556, 567, 594, 678, 681, 749, 766, 788, 799, 822, 850, 877, 889, 900, 961, 982, 995, 999, 1005, 1008, 1018, 1030, 1086, 1091, 1110, 1163, 1171, 1188, 1236, 1246, 1248, 1269, 1294, 1301, 1348, 1348, 1366, 1385, 1389, 1430, 1446, 1482, 1491, 1497, 1504, 1532, 1609, 1614, 1642, 1648, 3042, 3047, 3054, 3087, 3096, 3111, 3168, 3169, 3185, 3188, 3199, 3223
Zero-point energy: 140.5 kcal/mol
Entropy at 298.15 K (vibrations below 60 cm^-1 counted as 60): 482.2 J/(mol K)
Rotational constants (GHz): 0.952, 0.330, 0.266

Fc1cc(Cc2cccc3c2CCC3)cc2cccc(Cl)c12, C20H16ClF:

Harmonic vibrations (cm^-1): 13, 23, 36, 58, 119, 130, 150, 181, 199, 225, 232, 240, 268, 271, 309, 320, 399, 428, 472, 478, 486, 504, 513, 530, 545, 564, 581, 598, 607, 622, 640, 694, 702, 748, 768, 791, 800, 804, 830, 869, 877, 894, 898, 913, 919, 929, 935, 966, 985, 987, 992, 1005, 1023, 1061, 1072, 1084, 1113, 1153, 1160, 1176, 1179, 1187, 1197, 1209, 1223, 1228, 1245, 1266, 1276, 1294, 1306, 1327, 1338, 1346, 1359, 1380, 1388, 1404, 1453, 1476, 1481, 1485, 1492, 1495, 1508, 1513, 1541, 1617, 1641, 1643, 1647, 1682, 3023, 3029, 3031, 3052, 3075, 3082, 3094, 3114, 3167, 3169, 3179, 3185, 3197, 3198, 3202, 3215
Zero-point energy: 189.7 kcal/mol
Entropy at 298.15 K (vibrations below 60 cm^-1 counted as 60): 561.3 J/(mol K)
Rotational constants (GHz): 0.507, 0.141, 0.133